## Calculated bonds broken and formed (isolated molecules, 298.15 K, bond dissociation enthalpies in kJ/mol, machine-learned potential, ±2 kJ/mol)

CCN=CCCl + F -> FCCl + C=NCC
Broken: C-C in CCN=CCCl 365.8, F-H in F 570.3
Formed: C-F in FCCl 459.0, C-H in C=NCC 405.3
ΔH = 936.1 - 864.3 = 71.8 kJ/mol

CON1CCOC(S)C1 + F -> CON1CCOC(F)C1 + S
Broken: C-S in CON1CCOC(S)C1 304.2, F-H in F 570.3
Formed: C-F in CON1CCOC(F)C1 490.9, S-H in S 380.5
ΔH = 874.5 - 871.4 = 3.1 kJ/mol